One bond to hydrogen stretched or pressed, calculated positions (bohr) and forces (hartree/bohr, ±0.00018). Atoms in the order of the SMILES, hydrogens last

molecule,bond,relaxed length (bohr),length (bohr),"force on H, away from its neighbour (hartree/bohr)",energy above the relaxed shape (hartree)
C=C[C@@H](C#N)OC/C=C/N,C9–H18,2.050,2.664,-0.0914,0.0379
Cc1ccc(C[C@@H](Br)C=O)cc1,C12–H23,2.048,1.801,0.1279,0.0137
O=C(/C=C(/O)Cl)CC(F)F,C7–H14,2.063,1.816,0.1229,0.0134
CC(=O)NCC(=O)OC(=O)CCCO,C13–H26,2.066,1.900,0.0705,0.0054
N#C[C@@H]1CCOC1=O,C5–H13,2.059,1.893,0.0726,0.0055
C=C/C=C/C(=O)OC[C@@H]1CO1,C4–H16,2.043,2.246,-0.0544,0.0061

C=C[C@@H](C#N)OC/C=C/N

atom,x (bohr),y (bohr),z (bohr),Fx (hartree/bohr),Fy (hartree/bohr),Fz (hartree/bohr)
C1,-0.184,6.833,0.239,0.0001,-0.0004,-0.0001
C2,-0.706,4.633,1.332,-0.0001,0.0004,0.0001
C3,0.063,2.092,0.342,0.0001,-0.0001,0.0000
C4,1.616,2.282,-1.977,-0.0008,-0.0001,0.0010
N5,2.830,2.354,-3.792,0.0008,0.0001,-0.0010
O6,1.384,0.836,2.280,-0.0001,-0.0003,0.0001
C7,2.066,-1.723,1.664,0.0009,0.0013,0.0004
C8,-0.142,-3.383,1.136,0.0062,0.0026,-0.0061
C9,-0.609,-4.266,-1.189,0.0455,0.0166,-0.0584
N10,-2.681,-5.690,-1.911,0.0051,0.0029,-0.0060
H11,0.895,6.942,-1.495,-0.0001,0.0000,0.0001
H12,-0.829,8.583,1.065,-0.0001,0.0001,0.0001
H13,-1.769,4.542,3.077,0.0001,0.0000,-0.0001
H14,-1.623,1.007,-0.179,0.0001,0.0000,-0.0001
H15,3.114,-2.345,3.317,0.0000,-0.0002,0.0005
H16,3.352,-1.712,0.044,-0.0009,-0.0005,0.0003
H17,-1.401,-3.832,2.689,-0.0008,-0.0008,-0.0009
H18,1.029,-3.627,-3.190,-0.0563,-0.0215,0.0687
H19,-3.614,-6.558,-0.502,0.0004,-0.0001,0.0017
H20,-2.412,-6.819,-3.412,-0.0001,0.0001,0.0001

Cc1ccc(C[C@@H](Br)C=O)cc1

atom,x (bohr),y (bohr),z (bohr),Fx (hartree/bohr),Fy (hartree/bohr),Fz (hartree/bohr)
C1,3.749,-1.153,5.912,-0.0003,0.0000,0.0005
C2,2.268,-0.348,3.628,0.0005,0.0001,-0.0028
C3,3.360,-0.372,1.232,0.0010,-0.0003,0.0002
C4,2.018,0.411,-0.885,-0.0001,0.0001,-0.0004
C5,-0.469,1.249,-0.657,-0.0008,0.0005,-0.0002
C6,-1.992,2.059,-2.928,0.0006,-0.0003,0.0001
C7,-3.504,-0.146,-3.961,0.0000,-0.0003,-0.0005
Br8,-6.142,0.990,-6.309,0.0000,0.0001,-0.0001
C9,-1.998,-2.009,-5.522,0.0006,0.0004,0.0001
O10,0.149,-1.641,-6.186,-0.0008,-0.0002,0.0001
C11,-1.567,1.276,1.739,0.0014,-0.0003,-0.0022
C12,-0.221,0.487,3.848,0.0541,-0.0025,-0.1104
H13,4.745,0.448,6.746,-0.0001,-0.0001,-0.0001
H14,5.155,-2.572,5.418,-0.0001,0.0001,0.0001
H15,2.514,-1.942,7.357,0.0003,0.0001,0.0000
H16,5.289,-1.021,1.016,0.0000,0.0000,-0.0002
H17,2.890,0.352,-2.733,-0.0001,0.0000,0.0003
H18,-0.769,2.781,-4.417,-0.0001,0.0000,0.0000
H19,-3.299,3.552,-2.389,-0.0002,0.0003,0.0001
H20,-4.536,-1.141,-2.486,-0.0001,0.0001,0.0002
H21,-3.028,-3.733,-6.069,0.0001,-0.0001,0.0001
H22,-3.493,1.935,1.958,0.0000,0.0000,0.0001
H23,-1.004,0.523,5.470,-0.0557,0.0025,0.1151

O=C(/C=C(/O)Cl)CC(F)F

atom,x (bohr),y (bohr),z (bohr),Fx (hartree/bohr),Fy (hartree/bohr),Fz (hartree/bohr)
O1,-2.019,-2.157,0.483,0.0005,0.0001,-0.0003
C2,-0.367,-0.617,0.055,-0.0025,0.0009,0.0009
C3,-0.384,1.163,-2.068,0.0001,-0.0006,0.0002
C4,-2.199,1.366,-3.826,0.0002,0.0001,-0.0002
O5,-1.996,3.070,-5.690,-0.0002,0.0001,-0.0003
Cl6,-4.891,-0.419,-3.934,-0.0001,-0.0001,0.0000
C7,1.966,-0.466,1.718,-0.0869,0.0539,0.0560
C8,1.560,-1.710,4.241,-0.0028,0.0021,0.0004
F9,0.009,-0.253,5.678,0.0001,-0.0004,0.0005
F10,3.805,-1.869,5.485,0.0005,-0.0001,-0.0003
H11,1.191,2.446,-2.272,0.0000,0.0002,0.0000
H12,-3.464,2.961,-6.758,0.0001,0.0000,0.0002
H13,2.537,1.488,2.023,-0.0016,0.0008,0.0010
H14,3.327,-1.308,0.860,0.0922,-0.0569,-0.0581
H15,0.737,-3.586,4.121,0.0003,-0.0001,0.0000

CC(=O)NCC(=O)OC(=O)CCCO

atom,x (bohr),y (bohr),z (bohr),Fx (hartree/bohr),Fy (hartree/bohr),Fz (hartree/bohr)
C1,1.958,6.986,2.164,0.0004,0.0001,-0.0002
C2,0.551,4.520,2.212,-0.0005,0.0003,-0.0003
O3,-1.022,3.974,0.611,0.0002,0.0000,0.0002
N4,1.103,2.935,4.157,0.0004,-0.0001,0.0003
C5,0.138,0.399,4.105,-0.0007,-0.0001,-0.0003
C6,1.336,-1.147,2.007,-0.0001,0.0001,-0.0002
O7,3.185,-0.556,0.853,0.0001,0.0000,0.0000
O8,-0.092,-3.230,1.586,0.0001,0.0003,0.0001
C9,0.579,-4.897,-0.388,-0.0002,-0.0002,0.0000
O10,2.629,-5.803,-0.518,-0.0001,0.0001,-0.0001
C11,-1.628,-5.318,-2.115,0.0000,0.0002,-0.0001
C12,-1.439,-3.651,-4.484,0.0004,-0.0013,0.0010
C13,-1.162,-0.855,-3.915,0.0041,-0.0346,0.0570
O14,-3.155,-0.092,-2.302,-0.0017,0.0007,0.0017
H15,0.613,8.510,1.868,0.0000,-0.0002,-0.0001
H16,3.025,7.331,3.886,-0.0001,0.0000,-0.0001
H17,3.249,6.952,0.562,-0.0002,0.0001,0.0004
H18,2.669,3.289,5.166,-0.0002,0.0000,-0.0001
H19,0.499,-0.526,5.906,0.0001,-0.0001,0.0003
H20,-1.894,0.427,3.792,0.0004,0.0000,0.0001
H21,-1.623,-7.299,-2.666,0.0000,0.0000,0.0001
H22,-3.358,-4.874,-1.103,0.0003,-0.0001,-0.0002
H23,0.168,-4.253,-5.627,-0.0002,0.0000,0.0002
H24,-3.147,-3.960,-5.595,-0.0001,0.0002,-0.0001
H25,0.674,-0.493,-3.035,0.0000,-0.0010,0.0011
H26,-1.205,0.114,-5.549,-0.0025,0.0362,-0.0605
H27,-2.639,1.427,-1.435,-0.0002,-0.0002,0.0000

N#C[C@@H]1CCOC1=O

atom,x (bohr),y (bohr),z (bohr),Fx (hartree/bohr),Fy (hartree/bohr),Fz (hartree/bohr)
N1,0.727,-1.245,5.311,0.0000,-0.0001,-0.0009
C2,0.797,-1.423,3.134,-0.0001,0.0001,0.0008
C3,0.890,-1.524,0.373,0.0005,-0.0003,-0.0001
C4,1.549,1.046,-0.773,0.0002,-0.0004,-0.0009
C5,-1.051,2.272,-0.939,0.0193,-0.0280,-0.0605
O6,-2.768,0.226,-1.443,-0.0008,-0.0014,-0.0006
C7,-1.782,-1.995,-0.673,-0.0005,-0.0001,-0.0003
O8,-2.850,-3.968,-0.840,0.0001,-0.0001,0.0001
H9,2.121,-3.062,-0.207,-0.0001,0.0001,0.0001
H10,2.328,0.765,-2.655,0.0002,-0.0001,0.0003
H11,2.873,2.131,0.358,0.0001,0.0001,0.0000
H12,-1.232,3.619,-2.474,0.0006,-0.0009,-0.0008
H13,-1.556,3.089,0.692,-0.0195,0.0310,0.0627

C=C/C=C/C(=O)OC[C@@H]1CO1

atom,x (bohr),y (bohr),z (bohr),Fx (hartree/bohr),Fy (hartree/bohr),Fz (hartree/bohr)
C1,-7.515,4.231,-3.420,-0.0002,-0.0001,-0.0001
C2,-5.417,4.290,-2.006,-0.0003,0.0000,-0.0002
C3,-3.984,2.040,-1.389,0.0003,0.0027,0.0007
C4,-1.894,2.053,0.042,0.0187,0.0425,0.0193
C5,-0.553,-0.324,0.590,0.0021,0.0012,0.0018
O6,-1.136,-2.393,-0.181,-0.0004,0.0004,-0.0002
O7,1.452,0.101,2.101,-0.0003,-0.0007,-0.0005
C8,2.885,-2.105,2.758,-0.0004,0.0001,-0.0001
C9,4.628,-2.863,0.669,0.0003,-0.0002,0.0001
C10,7.067,-4.011,1.270,-0.0005,0.0005,-0.0001
O11,6.912,-1.436,0.477,0.0000,-0.0005,-0.0001
H12,-8.227,2.466,-4.168,0.0001,0.0003,0.0001
H13,-8.556,5.932,-3.852,0.0002,-0.0003,0.0000
H14,-4.729,6.072,-1.269,0.0001,-0.0002,0.0001
H15,-4.645,0.246,-2.123,0.0003,-0.0004,0.0001
H16,-1.050,3.942,0.916,-0.0205,-0.0457,-0.0211
H17,3.974,-1.558,4.409,0.0002,-0.0001,0.0003
H18,1.596,-3.643,3.214,0.0002,0.0001,-0.0001
H19,3.746,-3.303,-1.124,0.0001,0.0001,0.0000
H20,7.591,-4.276,3.231,0.0001,0.0000,0.0000
H21,7.930,-5.287,-0.073,0.0001,0.0000,-0.0001